# Bond dissociation enthalpies, computed (isolated molecules, 298.15 K, some bonds left out, machine-learned potential, ±0.8 kcal/mol)

## C[Si](C)(C)C1CC(N)(N(C#N)C(=O)c2onnc2OC(F)(F)F)C1

bond: radicals formed | bond dissociation enthalpy (kcal/mol)
C-N: C[Si](C)(C)C1CC(N)([N]C#N)C1 + O=[C]c1onnc1OC(F)(F)F | 82.8
C-N: C[Si](C)(C)C1C[C](N)C1 + N#C[N]C(=O)c1onnc1OC(F)(F)F | 89.0
C-N: C[Si](C)(C)C1C[C](N(C#N)C(=O)c2onnc2OC(F)(F)F)C1 + amino radical, [NH2] | 90.5
C-Si: C[Si](C)C + N#CN(C(=O)c1onnc1OC(F)(F)F)C1(N)C[CH]C1 | 91.5
C-Si: methyl radical, [CH3] + C[Si](C)C1CC(N)(N(C#N)C(=O)c2onnc2OC(F)(F)F)C1 | 93.1
C-H: C[Si](C)(C)[C]1CC(N)(N(C#N)C(=O)c2onnc2OC(F)(F)F)C1 + hydrogen atom, [H] | 96.7
C-H: C[Si](C)(C)C1[CH]C(N)(N(C#N)C(=O)c2onnc2OC(F)(F)F)C1 + hydrogen atom, [H] | 99.3
C-H: [CH2][Si](C)(C)C1CC(N)(N(C#N)C(=O)c2onnc2OC(F)(F)F)C1 + hydrogen atom, [H] | 101.2
N-H: C[Si](C)(C)C1CC([NH])(N(C#N)C(=O)c2onnc2OC(F)(F)F)C1 + hydrogen atom, [H] | 104.7
C-N: C[Si](C)(C)C1CC(N)([N]C(=O)c2onnc2OC(F)(F)F)C1 + [C]#N | 111.8
C-O: C[Si](C)(C)C1CC(N)(N(C#N)C(=O)c2[c]nno2)C1 + [O]C(F)(F)F | 112.1
C-F: C[Si](C)(C)C1CC(N)(N(C#N)C(=O)c2onnc2O[C](F)F)C1 + fluorine atom, [F] | 127.1

## C[Si](C)(C)C1CC(NC(=O)c2ccno2)CC1CC(=O)C1CCC1

C-C: C[Si](C)(C)C1[CH]CC(NC(=O)c2ccno2)C1 + [CH2]C(=O)C1CCC1 | 81.5
C-C: [CH2]C1CC(NC(=O)c2ccno2)CC1[Si](C)(C)C + O=[C]C1CCC1 | 85.6
C-C: C[Si](C)(C)C1CC(NC(=O)c2ccno2)CC1C[C]=O + [CH]1CCC1 | 86.7
C-Si: C[Si](C)C + O=C(NC1C[CH]C(CC(=O)C2CCC2)C1)c1ccno1 | 88.1
C-H: C[Si](C)(C)C1CC(NC(=O)c2ccno2)CC1[CH]C(=O)C1CCC1 + hydrogen atom, [H] | 92.1
C-H: C[Si](C)(C)C1CC(NC(=O)c2ccno2)CC1CC(=O)[C]1CCC1 + hydrogen atom, [H] | 92.7
C-H: C[Si](C)(C)C1C[C](NC(=O)c2ccno2)CC1CC(=O)C1CCC1 + hydrogen atom, [H] | 93.4
C-Si: methyl radical, [CH3] + C[Si](C)C1CC(NC(=O)c2ccno2)CC1CC(=O)C1CCC1 | 94.0
C-H: C[Si](C)(C)C1CC(NC(=O)c2ccno2)C[C]1CC(=O)C1CCC1 + hydrogen atom, [H] | 94.4
C-H: C[Si](C)(C)[C]1CC(NC(=O)c2ccno2)CC1CC(=O)C1CCC1 + hydrogen atom, [H] | 95.1
C-H: C[Si](C)(C)C1[CH]C(NC(=O)c2ccno2)CC1CC(=O)C1CCC1 + hydrogen atom, [H] | 97.1
C-H: C[Si](C)(C)C1CC(NC(=O)c2ccno2)[CH]C1CC(=O)C1CCC1 + hydrogen atom, [H] | 99.0
C-N: C[Si](C)(C)C1C[CH]CC1CC(=O)C1CCC1 + [NH]C(=O)c1ccno1 | 100.3
C-H: C[Si](C)(C)C1CC(NC(=O)c2ccno2)CC1CC(=O)C1C[CH]C1 + hydrogen atom, [H] | 101.7
C-H: C[Si](C)(C)C1CC(NC(=O)c2ccno2)CC1CC(=O)C1[CH]CC1 + hydrogen atom, [H] | 102.0
C-H: [CH2][Si](C)(C)C1CC(NC(=O)c2ccno2)CC1CC(=O)C1CCC1 + hydrogen atom, [H] | 102.6
C-N: C[Si](C)(C)C1CC([NH])CC1CC(=O)C1CCC1 + O=[C]c1ccno1 | 103.3
C-C: C[Si](C)(C)C1CC(N[C]=O)CC1CC(=O)C1CCC1 + [c]1ccno1 | 109.7
N-H: C[Si](C)(C)C1CC([N]C(=O)c2ccno2)CC1CC(=O)C1CCC1 + hydrogen atom, [H] | 110.4
C-H: C[Si](C)(C)C1CC(NC(=O)c2c[c]no2)CC1CC(=O)C1CCC1 + hydrogen atom, [H] | 118.7
C-H: C[Si](C)(C)C1CC(NC(=O)c2[c]cno2)CC1CC(=O)C1CCC1 + hydrogen atom, [H] | 124.5